Bond lengths and angles, calculated (gas phase, atoms numbered as in the SMILES, hydrogens last)

**C/N=C(/CCCO)c1ccccc1**

bond: length (Å)
C1-N2: 1.452
N2=C3: 1.278
C3-C4: 1.507
C4-C5: 1.534
C5-C6: 1.525
C6-O7: 1.413
C3-C8: 1.492
C8:C9: 1.395
C9:C10: 1.390
C10:C11: 1.390
C11:C12: 1.391
C12:C13: 1.390
C13:C8: 1.396

angle: value (degrees)
C1-N2-C3: 121.1
N2-C3-C4: 117.3
N2-C3-C8: 125.9
C4-C3-C8: 116.7
C3-C4-C5: 111.4
C4-C5-C6: 112.3
C5-C6-O7: 112.8
C3-C8-C9: 120.7
C3-C8-C13: 120.2
C9-C8-C13: 119.1
C8-C9-C10: 120.5
C9-C10-C11: 120.1
C10-C11-C12: 119.8
C11-C12-C13: 120.1

**C/N=C(/CCCl)C(C)=O**

bond: length (Å)
C1-N2: 1.452
N2=C3: 1.267
C3-C4: 1.510
C4-C5: 1.511
C5-Cl6: 1.790
C3-C7: 1.516
C7-C8: 1.502
C7=O9: 1.211

angle: value (degrees)
C1-N2-C3: 119.6
N2-C3-C4: 120.3
N2-C3-C7: 125.2
C4-C3-C7: 114.5
C3-C4-C5: 113.0
C4-C5-Cl6: 110.3
C3-C7-C8: 116.0
C3-C7-O9: 120.4
C8-C7-O9: 123.5

**C/N=C(\CCCl)COC**

bond: length (Å)
C1-N2: 1.457
N2=C3: 1.271
C3-C4: 1.509
C4-C5: 1.516
C5-Cl6: 1.791
C3-C7: 1.505
C7-O8: 1.414
O8-C9: 1.409

angle: value (degrees)
C1-N2-C3: 119.3
N2-C3-C4: 127.1
N2-C3-C7: 116.7
C4-C3-C7: 116.2
C3-C4-C5: 112.7
C4-C5-Cl6: 111.0
C3-C7-O8: 109.4
C7-O8-C9: 111.1

**C/N=C(\CCCl)Oc1ccccc1**

bond: length (Å)
C1-N2: 1.454
N2=C3: 1.258
C3-C4: 1.502
C4-C5: 1.517
C5-Cl6: 1.789
C3-O7: 1.368
O7-C8: 1.390
C8:C9: 1.383
C9:C10: 1.392
C10:C11: 1.389
C11:C12: 1.393
C12:C13: 1.388
C13:C8: 1.387

angle: value (degrees)
C1-N2-C3: 119.2
N2-C3-C4: 130.0
N2-C3-O7: 121.0
C4-C3-O7: 108.9
C3-C4-C5: 112.0
C4-C5-Cl6: 110.7
C3-O7-C8: 117.4
O7-C8-C9: 118.3
O7-C8-C13: 119.9
C9-C8-C13: 121.6
C8-C9-C10: 119.1
C9-C10-C11: 120.2
C10-C11-C12: 119.9
C11-C12-C13: 120.4